Reaction thermochemistry, computed (isolated molecules, 298.15 K, ±3 kJ/mol)

reaction: ΔH (kJ/mol); ΔG (kJ/mol)
- N#CC(Cl)CC1CC1 + C = CC#N + ClCCC1CC1: -9.4; -14.5
- N#CC(Cl)CC1CC1 + ClCl = N#CC(Cl)(Cl)CC1CC1 + Cl: -97.3; -93.1
- N#CC(Cl)CC1CC1 + [H][H] = CC(C)CC(Cl)C#N: -156.8; -123.1
- N#CC(Cl)CC1CC1 + C = CCC1CC1 + N#CCCl: 28.5; 19.6
- C=CC=C(C)O + BrBr = C=CC(Br)C(C)(O)Br: -98.3; -48.1
- C=CC=C(C)O + O = C=CCC(C)(O)O: -53.8; -4.6
- C=CC=C(C)O + Cl = CC(O)=CC(C)Cl: -56.0; -9.7
- C=CC=C(C)O + C=CC=C = C=CC1CC=CCC1(C)O: -141.7; -76.1
- C=C(C=CB(O)O)OC + O = C=C(OC)C(O)CB(O)O: -38.9; 12.0
- C=C(C=CB(O)O)OC + [H][H] = COC(C)C=CB(O)O: -91.6; -58.5
- C=C(C=CB(O)O)OC + Cl = COC(C)(Cl)C=CB(O)O: -48.3; -4.3
- C=C(C=CB(O)O)OC + [H][H] = C=C(CCB(O)O)OC: -108.3; -69.7
- N#CC1CCN(N)C1 + C = C#N + CC1CCN(N)C1: 38.3; 36.7
- N#CC1CCN(N)C1 + ClCl = N#CC1CN(N)CC1Cl + Cl: -116.1; -113.3
- N#CC1CCN(N)C1 + O = NC(=O)C1CCN(N)C1: -81.1; -32.0
- N#CC1CCN(N)C1 + ClCl = N#CC1CCN(N)C1Cl + Cl: -144.6; -142.1
- CCC1CC(=O)N(N)C1 + ClCl = NN1CC(CCCl)CC1=O + Cl: -119.3; -116.6
- CCC1CC(=O)N(N)C1 + C = CC + CC1CC(=O)N(N)C1: 11.5; 8.0
- CCC1CC(=O)N(N)C1 + ClCl = CCC1CC(=O)N(N)C1Cl + Cl: -140.0; -137.1
- O=C(S)Cc1ccco1 + O[N+](=O)[O-] = O=C(S)Cc1cc([N+](=O)[O-])co1 + O: -111.0; -104.5
- O=C(S)Cc1ccco1 + C = CCc1ccco1 + O=CS: 37.1; 28.4
- O=C(S)Cc1ccco1 + ClCl = O=C(S)Cc1ccc(Cl)o1 + Cl: -109.9; -107.2
- O=C(S)Cc1ccco1 + ClCl = O=C(S)C(Cl)c1ccco1 + Cl: -99.3; -96.1